**Calculated enthalpies of homolysis (isolated molecules, 298.15 K, from a machine-learned potential, ±0.4 kcal/mol)**

CC(F)CCC#N:

bond	radicals formed	enthalpy of homolysis (kcal/mol)
C-C	[CH2]C(C)F + [CH2]C#N	84.9
C-C	C[CH]F + [CH2]CC#N	92.8
C-C	methyl radical, [CH3] + N#CCC[CH]F	93.4
C-H	CC(F)C[CH]C#N + hydrogen atom, [H]	93.6
C-H	C[C](F)CCC#N + hydrogen atom, [H]	98.8
C-H	CC(F)[CH]CC#N + hydrogen atom, [H]	101.9
C-H	[CH2]C(F)CCC#N + hydrogen atom, [H]	103.4
C-F	C[CH]CCC#N + fluorine atom, [F]	115.5
C-C	[CH2]CC(C)F + [C]#N	121.4

CC(F)CCC=O:

bond	radicals formed	enthalpy of homolysis (kcal/mol)
C-C	[CH2]CC(C)F + formyl radical, [CH]=O	84.6
C-C	[CH2]C(C)F + [CH2]C=O	84.9
C-H	CC(F)CC[C]=O + hydrogen atom, [H]	89.7
C-H	CC(F)C[CH]C=O + hydrogen atom, [H]	91.5
C-C	C[CH]F + [CH2]CC=O	91.9
C-C	methyl radical, [CH3] + O=CCC[CH]F	93.0
C-H	C[C](F)CCC=O + hydrogen atom, [H]	99.0
C-H	CC(F)[CH]CC=O + hydrogen atom, [H]	100.8
C-H	[CH2]C(F)CCC=O + hydrogen atom, [H]	103.2
C-F	C[CH]CCC=O + fluorine atom, [F]	115.9

CC(F)CCCN:

bond	radicals formed	enthalpy of homolysis (kcal/mol)
C-C	[CH2]CC(C)F + [CH2]N	82.0
C-N	[CH2]CCC(C)F + amino radical, [NH2]	85.4
C-C	[CH2]C(C)F + [CH2]CN	90.7
C-C	C[CH]F + [CH2]CCN	91.1
C-H	CC(F)CC[CH]N + hydrogen atom, [H]	91.8
C-C	methyl radical, [CH3] + NCCC[CH]F	92.0
C-H	C[C](F)CCCN + hydrogen atom, [H]	98.1
N-H	CC(F)CCC[NH] + hydrogen atom, [H]	98.9
C-H	CC(F)C[CH]CN + hydrogen atom, [H]	99.6
C-H	CC(F)[CH]CCN + hydrogen atom, [H]	99.9
C-H	[CH2]C(F)CCCN + hydrogen atom, [H]	102.8
C-F	C[CH]CCCN + fluorine atom, [F]	115.4

CC(F)CCCl:

bond	radicals formed	enthalpy of homolysis (kcal/mol)
C-Cl	[CH2]CC(C)F + chlorine atom, [Cl]	85.2
C-C	[CH2]C(C)F + [CH2]Cl	90.2
C-C	C[CH]F + [CH2]CCl	91.3
C-C	methyl radical, [CH3] + F[CH]CCCl	93.2
C-H	CC(F)C[CH]Cl + hydrogen atom, [H]	98.1
C-H	C[C](F)CCCl + hydrogen atom, [H]	99.0
C-H	CC(F)[CH]CCl + hydrogen atom, [H]	100.1
C-H	[CH2]C(F)CCCl + hydrogen atom, [H]	103.6
C-F	C[CH]CCCl + fluorine atom, [F]	115.7

CC(F)CCF:

bond	radicals formed	enthalpy of homolysis (kcal/mol)
C-C	C[CH]F + [CH2]CF	92.4
C-C	methyl radical, [CH3] + F[CH]CCF	93.4
C-C	[CH2]C(C)F + [CH2]F	93.5
C-H	C[C](F)CCF + hydrogen atom, [H]	99.1
C-H	CC(F)C[CH]F + hydrogen atom, [H]	100.0
C-H	CC(F)[CH]CF + hydrogen atom, [H]	102.2
C-H	[CH2]C(F)CCF + hydrogen atom, [H]	103.2
C-F	[CH2]CC(C)F + fluorine atom, [F]	113.3
C-F	C[CH]CCF + fluorine atom, [F]	115.5

CC(F)CCS:

bond	radicals formed	enthalpy of homolysis (kcal/mol)
C-S	[CH2]CC(C)F + sulfanyl radical, [SH]	75.0
C-C	[CH2]C(C)F + [CH2]S	84.9
S-H	CC(F)CC[S] + hydrogen atom, [H]	86.8
C-C	C[CH]F + [CH2]CS	90.6
C-C	methyl radical, [CH3] + F[CH]CCS	92.7
C-H	CC(F)C[CH]S + hydrogen atom, [H]	94.2
C-H	C[C](F)CCS + hydrogen atom, [H]	98.2
C-H	CC(F)[CH]CS + hydrogen atom, [H]	99.3
C-H	[CH2]C(F)CCS + hydrogen atom, [H]	103.1
C-F	C[CH]CCS + fluorine atom, [F]	115.5